# Conformers (calculated, gas phase, atoms numbered as in the SMILES, hydrogens last, ±0.4 kJ/mol)

## COC(=O)C(=O)/C=C\[C@@H](O)P(C)C

conformer,shape,ΔE (kJ/mol)
1,C1-O2-C3-O4 0°; O2-C3-C5-O6 9°; C3-C5-C7-C8 174°; C7-C8-C9-O10 -27°; C8-C9-O10-H20 46°; hydrogen bond O10-H···O6 1.76 Å,0.0
2,C1-O2-C3-O4 0°; O2-C3-C5-O6 -15°; C3-C5-C7-C8 -169°; C7-C8-C9-O10 147°; C8-C9-O10-H20 171°,3.3
3,C1-O2-C3-O4 0°; O2-C3-C5-O6 13°; C3-C5-C7-C8 176°; C7-C8-C9-O10 -31°; C8-C9-O10-H20 48°; hydrogen bond O10-H···O6 1.77 Å,8.0
4,C1-O2-C3-O4 0°; O2-C3-C5-O6 7°; C3-C5-C7-C8 169°; C7-C8-C9-O10 63°; C8-C9-O10-H20 -73°; hydrogen bond O10-H···O6 1.92 Å,8.0

## S[C@@H]1C[C@@H]1/C=C\C1CC1

conformer,shape,ΔE (kJ/mol)
1,H10-S1-C2-C3 138°; C3-C4-C5-C6 150°; C5-C6-C7-C8 146°,0.0
2,H10-S1-C2-C3 142°; C3-C4-C5-C6 145°; C5-C6-C7-C8 149°,0.1
3,H10-S1-C2-C3 -71°; C3-C4-C5-C6 57°; C5-C6-C7-C8 148°,7.0
4,H10-S1-C2-C3 -78°; C3-C4-C5-C6 161°; C5-C6-C7-C8 48°,7.6
5,H10-S1-C2-C3 43°; C3-C4-C5-C6 51°; C5-C6-C7-C8 149°,10.1

## C=C/C=C(/C(=O)C(C)(C)C)[Si](C)(C)C

conformer,shape,ΔE (kJ/mol)
1,C1-C2-C3-C4 179°; C3-C4-C5-O6 105°; C4-C5-C7-C8 -165°; C3-C4-Si11-C12 -176°,0.0
2,C1-C2-C3-C4 180°; C3-C4-C5-O6 -117°; C4-C5-C7-C8 141°; C3-C4-Si11-C12 -169°,1.7
3,C1-C2-C3-C4 46°; C3-C4-C5-O6 123°; C4-C5-C7-C8 -142°; C3-C4-Si11-C12 32°,17.1
4,C1-C2-C3-C4 55°; C3-C4-C5-O6 -92°; C4-C5-C7-C8 41°; C3-C4-Si11-C12 159°,17.5

## N#CCOC(=O)c1cccc(N)c1

conformer,shape,ΔE (kJ/mol)
1,C2-C3-O4-C5 -180°; C3-O4-C5-O6 0°; O4-C5-C7-C8 -1°; C10-C11-N12-H19 -27°,0.0
2,C2-C3-O4-C5 179°; C3-O4-C5-O6 0°; O4-C5-C7-C8 178°; C10-C11-N12-H19 -158°,0.3
3,C2-C3-O4-C5 79°; C3-O4-C5-O6 1°; O4-C5-C7-C8 2°; C10-C11-N12-H19 28°,0.5
4,C2-C3-O4-C5 81°; C3-O4-C5-O6 1°; O4-C5-C7-C8 -175°; C10-C11-N12-H19 -157°,1.6

## NC[C@@H]1[C@@H]2C=CC=C[C@@H]21

conformer,shape,ΔE (kJ/mol)
1,H10-N1-C2-C3 56°; N1-C2-C3-C4 149°,0.0
2,H10-N1-C2-C3 -180°; N1-C2-C3-C4 155°,0.4
3,H10-N1-C2-C3 -175°; N1-C2-C3-C4 158°,4.3

## NC[C@H]1[C@@H]2C=CC=C[C@@H]21

conformer,shape,ΔE (kJ/mol)
1,H10-N1-C2-C3 -62°; N1-C2-C3-C4 -153°,0.0
2,H10-N1-C2-C3 -179°; N1-C2-C3-C4 85°,1.4
3,H10-N1-C2-C3 82°; N1-C2-C3-C4 -32°,4.2
4,H10-N1-C2-C3 -61°; N1-C2-C3-C4 -37°,6.4